Bond dissociation enthalpy by substituent, computed (isolated molecules, 298.15 K, ±0.5 kcal/mol)

substituent: molecule; product; bond dissociation enthalpy (kcal/mol)
nitro: O=[N+]([O-])CC(O)CF; O=[N+]([O-])C[CH]CF + [OH]; 96.5
dimethylamino: CN(C)CC(O)CF; CN(C)C[CH]CF + [OH]; 97.7
mercapto: OC(CF)CS; [OH] + FC[CH]CS; 95.9
methoxy: COCC(O)CF; COC[CH]CF + [OH]; 97.8
carbamoyl: NC(=O)CC(O)CF; NC(=O)C[CH]CF + [OH]; 97.5
bromo: OC(CF)CBr; [OH] + FC[CH]CBr; 93.8
formyl: O=CCC(O)CF; O=CC[CH]CF + [OH]; 97.3
fluoro: OC(CF)CF; [OH] + FC[CH]CF; 97.0
methyl: CCC(O)CF; CC[CH]CF + [OH]; 96.9
methylsulfonyl: CS(=O)(=O)CC(O)CF; CS(=O)(=O)C[CH]CF + [OH]; 96.2
carboxy: O=C(O)CC(O)CF; O=C(O)C[CH]CF + [OH]; 97.8
ethynyl: C#CCC(O)CF; C#CC[CH]CF + [OH]; 98.0

ethyl: CCCCCC1CC1; CCC[CH]CC1CC1 + [H]; 99.1
carboxymethyl: O=C(O)CCCCC1CC1; O=C(O)CC[CH]CC1CC1 + [H]; 99.4
isopropyl: CC(C)CCCC1CC1; CC(C)C[CH]CC1CC1 + [H]; 98.5
hydroxymethyl: OCCCCC1CC1; OCC[CH]CC1CC1 + [H]; 98.5
acetyl: CC(=O)CCCC1CC1; CC(=O)C[CH]CC1CC1 + [H]; 99.0
4-fluorophenyl: Fc1ccc(CCCC2CC2)cc1; Fc1ccc(C[CH]CC2CC2)cc1 + [H]; 99.6
phenyl: c1ccc(CCCC2CC2)cc1; [CH](Cc1ccccc1)CC1CC1 + [H]; 99.3
cyano: N#CCCCC1CC1; N#CC[CH]CC1CC1 + [H]; 100.4
cyclopropyl: C(CC1CC1)CC1CC1; [CH](CC1CC1)CC1CC1 + [H]; 99.3
fluoro: FCCCC1CC1; FC[CH]CC1CC1 + [H]; 100.0
amino: NCCCC1CC1; NC[CH]CC1CC1 + [H]; 99.4
hydroxy: OCCCC1CC1; OC[CH]CC1CC1 + [H]; 99.2

methyl: Cc1ccc2ccc(-c3ccccc3)cc2n1; Cc1[c]cc2ccc(-c3ccccc3)cc2n1 + [H]; 112.7
cyano: N#Cc1ccc2ccc(-c3ccccc3)cc2n1; N#Cc1[c]cc2ccc(-c3ccccc3)cc2n1 + [H]; 114.8
H: c1ccc(-c2ccc3cccnc3c2)cc1; [c]1cnc2cc(-c3ccccc3)ccc2c1 + [H]; 113.4
formyl: O=Cc1ccc2ccc(-c3ccccc3)cc2n1; O=Cc1[c]cc2ccc(-c3ccccc3)cc2n1 + [H]; 115.3
mercapto: Sc1ccc2ccc(-c3ccccc3)cc2n1; Sc1[c]cc2ccc(-c3ccccc3)cc2n1 + [H]; 113.6
ethynyl: C#Cc1ccc2ccc(-c3ccccc3)cc2n1; C#Cc1[c]cc2ccc(-c3ccccc3)cc2n1 + [H]; 114.0
aminomethyl: NCc1ccc2ccc(-c3ccccc3)cc2n1; NCc1[c]cc2ccc(-c3ccccc3)cc2n1 + [H]; 112.8
methoxy: COc1ccc2ccc(-c3ccccc3)cc2n1; COc1[c]cc2ccc(-c3ccccc3)cc2n1 + [H]; 114.6
hydroxymethyl: OCc1ccc2ccc(-c3ccccc3)cc2n1; OCc1[c]cc2ccc(-c3ccccc3)cc2n1 + [H]; 113.5
fluoro: Fc1ccc2ccc(-c3ccccc3)cc2n1; Fc1[c]cc2ccc(-c3ccccc3)cc2n1 + [H]; 115.0
chloro: Clc1ccc2ccc(-c3ccccc3)cc2n1; Clc1[c]cc2ccc(-c3ccccc3)cc2n1 + [H]; 114.6
hydroxy: Oc1ccc2ccc(-c3ccccc3)cc2n1; Oc1[c]cc2ccc(-c3ccccc3)cc2n1 + [H]; 114.8